**Heats of reaction, computed (gas phase, 298.15 K, machine-learned potential, ±0.6 kcal/mol)**

reaction                                                 type                                            heat of reaction (kcal/mol)  ΔG (kcal/mol)
CCO (ethanol) + NC(=O)CCO = NC(=O)C(CO)CO + C (methane)  reverse of the exchange of groups with methane  -5.3                         -2.2